# Conformers (calculated, isolated molecules, atoms numbered as in the SMILES, hydrogens last, ±0.004 eV)

## C[S@@](=O)/C(=C\[Si](C)(C)C)C1CC1

conformer,shape,relative energy (eV)
1,C1-S2-C4-C5 108°; C4-C5-Si6-C7 -178°; S2-C4-C10-C11 109°,0.000
2,C1-S2-C4-C5 -115°; C4-C5-Si6-C7 180°; S2-C4-C10-C11 69°,0.006

## N#C[C@@](O)(CC=O)c1ccco1

conformer,shape,relative energy (eV)
1,C2-C3-O4-H13 63°; C2-C3-C5-C6 -65°; C3-C5-C6-O7 -12°; C2-C3-C8-C9 116°; hydrogen bond O4-H···O7 2.01 Å,0.000
2,C2-C3-O4-H13 -71°; C2-C3-C5-C6 55°; C3-C5-C6-O7 127°; C2-C3-C8-C9 -120°,0.085
3,C2-C3-O4-H13 -68°; C2-C3-C5-C6 -64°; C3-C5-C6-O7 -147°; C2-C3-C8-C9 11°,0.087
4,C2-C3-O4-H13 -68°; C2-C3-C5-C6 61°; C3-C5-C6-O7 -144°; C2-C3-C8-C9 11°,0.116
5,C2-C3-O4-H13 -61°; C2-C3-C5-C6 177°; C3-C5-C6-O7 -136°; C2-C3-C8-C9 131°,0.136